# Computed enthalpies of isomers (isolated molecules, 298.15 K)

## C14H19NOS (±3 kJ/mol)

isomer: enthalpy above the lowest of these (kJ/mol)
c1cc2c(cn1)[C@H](OC1CCCCC1)CSC2: 24.4
c1ccc(O[C@H]2C[C@@H]3CCSC[C@H]3CN2)cc1: 0.0

## C10H8N2O4 (±1.1 kJ/mol)

O=C[C@H]1NC(=O)[C@H]1c1ccc([N+](=O)[O-])cc1: 1.9
O=C[C@H]1NC(=O)[C@@H]1c1ccc([N+](=O)[O-])cc1: 0.0

## C12H16F2N4S (±1.2 kJ/mol)

NC[C@]1(C(F)F)C[C@H]2[C@@H]1CC[C@@H]2/N=C\c1cnns1: 24.6
NC[C@]1(C(F)F)C[C@H]2[C@@H](/N=C\c3cnns3)CC[C@H]21: 25.7
NC[C@]1(C(F)F)C[C@@H]2[C@H](/N=C/c3cnns3)CC[C@@H]21: 0.0
NC[C@]1(C(F)F)C[C@H]2[C@@H](/N=C/c3cnns3)CC[C@H]21: 5.0

## C7H15NO2 (±1.9 kJ/mol)

C=CCC[C@](N)(O)CCO: 0.0
CO[C@H](CC(C)(C)C)N=O: 193.8

## C4H7NO4 (±1.7 kJ/mol)

COC(=O)OCC(N)=O: 0.0
N[C@H](O)C(=O)OCC=O: 97.9
NC(=O)COCC(=O)O: 15.7
CC(=O)COC[N+](=O)[O-]: 380.8
CC(=O)CCO[N+](=O)[O-]: 441.8
O=[N+]([O-])COC[C@H]1CO1: 496.7

## C13H14ClNO (±1.1 kJ/mol)

O=C1N[C@H](c2ccc(Cl)cc2)[C@H]1C1CCC1: 0.0
O=C1N[C@H](c2ccc(Cl)cc2)[C@@H]1C1CCC1: 1.4